## Calculated vibrations (isolated molecules, harmonic)

### CC(=O)C[C@@H](Cl)CC[C@@H]1CO1, C8H13ClO2

Harmonic vibrations (cm^-1): 49, 75, 87, 108, 128, 132, 159, 196, 251, 265, 339, 365, 398, 420, 468, 516, 582, 745, 763, 821, 837, 862, 880, 945, 956, 979, 1001, 1058, 1069, 1106, 1126, 1157, 1167, 1186, 1189, 1217, 1237, 1280, 1293, 1298, 1348, 1362, 1386, 1396, 1412, 1456, 1461, 1475, 1490, 1490, 1497, 1532, 1768, 3040, 3043, 3048, 3051, 3096, 3099, 3108, 3112, 3118, 3124, 3128, 3161, 3211
Zero-point energy: 5.463 eV
Entropy at 298.15 K (vibrations below 60 cm^-1 counted as 60): 461.4 J/(mol K)
Rotational constants (GHz): 1.268, 0.695, 0.522

### CC(=O)C[C@@H](Cl)CCc1cccs1, C10H13ClOS

Harmonic vibrations (cm^-1): 29, 49, 66, 96, 114, 144, 148, 178, 216, 275, 281, 295, 374, 394, 475, 490, 538, 557, 584, 592, 693, 708, 728, 759, 802, 839, 864, 866, 880, 917, 935, 970, 988, 1031, 1064, 1079, 1096, 1139, 1166, 1188, 1208, 1211, 1259, 1281, 1289, 1356, 1379, 1382, 1395, 1405, 1415, 1463, 1473, 1480, 1485, 1487, 1493, 1576, 1770, 3037, 3041, 3044, 3060, 3083, 3093, 3108, 3111, 3123, 3161, 3208, 3224, 3255
Zero-point energy: 5.701 eV
Entropy at 298.15 K (vibrations below 60 cm^-1 counted as 60): 489.6 J/(mol K)
Rotational constants (GHz): 0.853, 0.476, 0.379